**Calculated bond strengths of CC(C)c1c[nH]c(N(C)C)n1 (isolated molecules, 298.15 K, ±0.5 kcal/mol)**

bond	radicals formed	bond dissociation enthalpy (kcal/mol)
C-N	C[N]c1nc(C(C)C)c[nH]1 + [CH3]	64.3
N-H	CC(C)C1=C[N]C(N(C)C)=N1 + [H]	75.6
C-C	[CH3] + C[CH]c1c[nH]c(N(C)C)n1	76.9
C-H	C[C](C)c1c[nH]c(N(C)C)n1 + [H]	85.7
C-H	[CH2]N(C)c1nc(C(C)C)c[nH]1 + [H]	91.0
C-N	CC(C)c1c[nH][c]n1 + C[N]C	101.8
C-H	[CH2]C(C)c1c[nH]c(N(C)C)n1 + [H]	102.7
C-C	C[CH]C + CN(C)c1n[c]c[nH]1	107.8
C-H	CC(C)c1[c][nH]c(N(C)C)n1 + [H]	117.7